Conformers of C#Cn1cc(C(F)F)c(C#CS)c1O, calculated (isolated molecules, atoms numbered as in the SMILES, hydrogens last, ±0.4 kJ/mol)

conformer,shape,relative energy (kJ/mol)
1,C4-C5-C6-F7 6°; C9-C13-O14-H19 0°,0.0
2,C4-C5-C6-F7 12°; C9-C13-O14-H19 180°,8.2
3,C4-C5-C6-F7 -107°; C9-C13-O14-H19 -180°,8.6